Computed bond lengths and angles (gas phase, atoms numbered as in the SMILES, hydrogens last):

**Cc1ccc(NS(=O)(=O)c2nnsn2)cc1C(C)(C)CC(F)F**

{"bond": "C1-C2", "length_angstrom": 1.508}
{"bond": "C2:C3", "length_angstrom": 1.395}
{"bond": "C3:C4", "length_angstrom": 1.387}
{"bond": "C4:C5", "length_angstrom": 1.384}
{"bond": "C5-N6", "length_angstrom": 1.431}
{"bond": "N6-S7", "length_angstrom": 1.628}
{"bond": "S7=O8", "length_angstrom": 1.417}
{"bond": "S7=O9", "length_angstrom": 1.420}
{"bond": "S7-C10", "length_angstrom": 1.785}
{"bond": "C10:N11", "length_angstrom": 1.367}
{"bond": "N11:N12", "length_angstrom": 1.294}
{"bond": "N12:S13", "length_angstrom": 1.655}
{"bond": "S13:N14", "length_angstrom": 1.617}
{"bond": "C5:C15", "length_angstrom": 1.389}
{"bond": "C15:C16", "length_angstrom": 1.396}
{"bond": "C16-C17", "length_angstrom": 1.539}
{"bond": "C17-C18", "length_angstrom": 1.534}
{"bond": "C17-C19", "length_angstrom": 1.535}
{"bond": "C17-C20", "length_angstrom": 1.546}
{"bond": "C20-C21", "length_angstrom": 1.508}
{"bond": "C21-F22", "length_angstrom": 1.362}
{"bond": "C21-F23", "length_angstrom": 1.362}
{"bond": "C16:C2", "length_angstrom": 1.414}
{"bond": "N14:C10", "length_angstrom": 1.313}

{"angle": "C1-C2-C3", "value_degrees": 115.9}
{"angle": "C1-C2-C16", "value_degrees": 125.3}
{"angle": "C3-C2-C16", "value_degrees": 118.8}
{"angle": "C2-C3-C4", "value_degrees": 122.8}
{"angle": "C3-C4-C5", "value_degrees": 118.1}
{"angle": "C4-C5-N6", "value_degrees": 120.2}
{"angle": "C4-C5-C15", "value_degrees": 120.3}
{"angle": "N6-C5-C15", "value_degrees": 119.5}
{"angle": "C5-N6-S7", "value_degrees": 119.9}
{"angle": "N6-S7-O8", "value_degrees": 109.4}
{"angle": "N6-S7-O9", "value_degrees": 106.6}
{"angle": "N6-S7-C10", "value_degrees": 103.1}
{"angle": "O8-S7-O9", "value_degrees": 122.9}
{"angle": "O8-S7-C10", "value_degrees": 106.6}

**Cc1ccc(Nc2cc(OCNO)no2)c(C(=O)NO)c1N**

{"bond": "C1-C2", "length_angstrom": 1.501}
{"bond": "C2:C3", "length_angstrom": 1.385}
{"bond": "C3:C4", "length_angstrom": 1.386}
{"bond": "C4:C5", "length_angstrom": 1.391}
{"bond": "C5-N6", "length_angstrom": 1.386}
{"bond": "N6-C7", "length_angstrom": 1.361}
{"bond": "C7:C8", "length_angstrom": 1.363}
{"bond": "C8:C9", "length_angstrom": 1.418}
{"bond": "C9-O10", "length_angstrom": 1.334}
{"bond": "O10-C11", "length_angstrom": 1.442}
{"bond": "C11-N12", "length_angstrom": 1.423}
{"bond": "N12-O13", "length_angstrom": 1.432}
{"bond": "C9:N14", "length_angstrom": 1.310}
{"bond": "N14:O15", "length_angstrom": 1.410}
{"bond": "C5:C16", "length_angstrom": 1.421}
{"bond": "C16-C17", "length_angstrom": 1.479}
{"bond": "C17=O18", "length_angstrom": 1.235}
{"bond": "C17-N19", "length_angstrom": 1.367}
{"bond": "N19-O20", "length_angstrom": 1.393}
{"bond": "C16:C21", "length_angstrom": 1.414}
{"bond": "C21-N22", "length_angstrom": 1.394}
{"bond": "C21:C2", "length_angstrom": 1.404}
{"bond": "O15:C7", "length_angstrom": 1.344}

{"angle": "C1-C2-C3", "value_degrees": 121.1}
{"angle": "C1-C2-C21", "value_degrees": 120.5}
{"angle": "C3-C2-C21", "value_degrees": 118.4}
{"angle": "C2-C3-C4", "value_degrees": 122.4}
{"angle": "C3-C4-C5", "value_degrees": 119.9}
{"angle": "C4-C5-N6", "value_degrees": 120.6}
{"angle": "C4-C5-C16", "value_degrees": 119.6}
{"angle": "N6-C5-C16", "value_degrees": 119.8}
{"angle": "C5-N6-C7", "value_degrees": 126.5}
{"angle": "N6-C7-C8", "value_degrees": 136.1}
{"angle": "N6-C7-O15", "value_degrees": 113.1}
{"angle": "C8-C7-O15", "value_degrees": 110.8}
{"angle": "C7-C8-C9", "value_degrees": 102.4}
{"angle": "C8-C9-O10", "value_degrees": 123.4}